Conformers (calculated, gas phase, atoms numbered as in the SMILES, hydrogens last, ±0.4 kJ/mol)

**CN(C)CC(=O)N(C)C**

{"conformer": "1", "shape": "C1-N2-C4-C5 175°; N2-C4-C5-O6 114°; C4-C5-N7-C8 1°", "relative_energy_kj_per_mol": 0.00}
{"conformer": "2", "shape": "C1-N2-C4-C5 65°; N2-C4-C5-O6 1°; C4-C5-N7-C8 12°", "relative_energy_kj_per_mol": 6.64}
{"conformer": "3", "shape": "C1-N2-C4-C5 168°; N2-C4-C5-O6 -1°; C4-C5-N7-C8 15°", "relative_energy_kj_per_mol": 10.21}
{"conformer": "4", "shape": "C1-N2-C4-C5 63°; N2-C4-C5-O6 -77°; C4-C5-N7-C8 -177°", "relative_energy_kj_per_mol": 12.23}
{"conformer": "5", "shape": "C1-N2-C4-C5 -168°; N2-C4-C5-O6 74°; C4-C5-N7-C8 -179°", "relative_energy_kj_per_mol": 17.88}

**CC(=O)/C=C/c1cccc(OC(C)=O)c1**

{"conformer": "1", "shape": "C1-C2-C4-C5 0°; C4-C5-C6-C7 5°; C9-C10-O11-C12 127°; C10-O11-C12-C13 -179°", "relative_energy_kj_per_mol": 0.00}
{"conformer": "2", "shape": "C1-C2-C4-C5 0°; C4-C5-C6-C7 173°; C9-C10-O11-C12 -126°; C10-O11-C12-C13 180°", "relative_energy_kj_per_mol": 0.25}
{"conformer": "3", "shape": "C1-C2-C4-C5 0°; C4-C5-C6-C7 2°; C9-C10-O11-C12 -59°; C10-O11-C12-C13 180°", "relative_energy_kj_per_mol": 0.51}
{"conformer": "4", "shape": "C1-C2-C4-C5 178°; C4-C5-C6-C7 164°; C9-C10-O11-C12 -130°; C10-O11-C12-C13 179°", "relative_energy_kj_per_mol": 0.70}

**CC(=O)/C=C\c1cccc(OC(C)=O)c1**

{"conformer": "1", "shape": "C1-C2-C4-C5 -35°; C4-C5-C6-C7 137°; C9-C10-O11-C12 -118°; C10-O11-C12-C13 -177°", "relative_energy_kj_per_mol": 0.00}
{"conformer": "2", "shape": "C1-C2-C4-C5 -49°; C4-C5-C6-C7 145°; C9-C10-O11-C12 61°; C10-O11-C12-C13 179°", "relative_energy_kj_per_mol": 4.61}
{"conformer": "3", "shape": "C1-C2-C4-C5 56°; C4-C5-C6-C7 36°; C9-C10-O11-C12 126°; C10-O11-C12-C13 -180°", "relative_energy_kj_per_mol": 4.63}
{"conformer": "4", "shape": "C1-C2-C4-C5 31°; C4-C5-C6-C7 51°; C9-C10-O11-C12 -119°; C10-O11-C12-C13 -180°", "relative_energy_kj_per_mol": 4.85}
{"conformer": "5", "shape": "C1-C2-C4-C5 32°; C4-C5-C6-C7 48°; C9-C10-O11-C12 127°; C10-O11-C12-C13 179°", "relative_energy_kj_per_mol": 5.45}

**C[Si](C)(C)/C(=C\B(O)O)C1CC1**

{"conformer": "1", "shape": "C1-Si2-C5-C6 -170°; C5-C6-B7-O8 164°; C6-B7-O8-H23 -2°; C6-B7-O9-H24 -180°; Si2-C5-C10-C11 156°", "relative_energy_kj_per_mol": 0.00}
{"conformer": "2", "shape": "C1-Si2-C5-C6 -59°; C5-C6-B7-O8 173°; C6-B7-O8-H23 -1°; C6-B7-O9-H24 -180°; Si2-C5-C10-C11 -147°", "relative_energy_kj_per_mol": 2.93}
{"conformer": "3", "shape": "C1-Si2-C5-C6 -83°; C5-C6-B7-O8 48°; C6-B7-O8-H23 2°; C6-B7-O9-H24 -177°; Si2-C5-C10-C11 87°", "relative_energy_kj_per_mol": 5.56}
{"conformer": "4", "shape": "C1-Si2-C5-C6 56°; C5-C6-B7-O8 10°; C6-B7-O8-H23 180°; C6-B7-O9-H24 -179°; Si2-C5-C10-C11 -86°", "relative_energy_kj_per_mol": 12.84}

**N[C@@H](CN[C@@H]1CCCNC1)c1noc(B(O)O)n1**

{"conformer": "1", "shape": "H19-N1-C2-C3 -74°; N1-C2-C3-N4 -62°; C2-C3-N4-C5 170°; C3-N4-C5-C6 -162°; N1-C2-C11-N12 125°; N4 on C5 axial", "relative_energy_kj_per_mol": 0.00}
{"conformer": "2", "shape": "H19-N1-C2-C3 -172°; N1-C2-C3-N4 56°; C2-C3-N4-C5 -176°; C3-N4-C5-C6 -160°; N1-C2-C11-N12 114°; N4 on C5 equatorial; hydrogen bond N4-H···N18 2.29 Å", "relative_energy_kj_per_mol": 3.02}
{"conformer": "3", "shape": "H19-N1-C2-C3 -38°; N1-C2-C3-N4 51°; C2-C3-N4-C5 -172°; C3-N4-C5-C6 -63°; N1-C2-C11-N12 119°; N4 on C5 equatorial", "relative_energy_kj_per_mol": 8.94}
{"conformer": "4", "shape": "H19-N1-C2-C3 41°; N1-C2-C3-N4 -56°; C2-C3-N4-C5 -76°; C3-N4-C5-C6 -132°; N1-C2-C11-N12 133°; N4 on C5 axial", "relative_energy_kj_per_mol": 11.35}

**N[C@@H](CN[C@H]1CCCNC1)c1noc(B(O)O)n1**

{"conformer": "1", "shape": "H19-N1-C2-C3 -53°; N1-C2-C3-N4 64°; C2-C3-N4-C5 -159°; C3-N4-C5-C6 177°; N1-C2-C11-N12 11°; N4 on C5 equatorial", "relative_energy_kj_per_mol": 0.00}
{"conformer": "2", "shape": "H19-N1-C2-C3 172°; N1-C2-C3-N4 -60°; C2-C3-N4-C5 -60°; C3-N4-C5-C6 176°; N1-C2-C11-N12 -9°; N4 on C5 axial", "relative_energy_kj_per_mol": 4.57}
{"conformer": "3", "shape": "H19-N1-C2-C3 174°; N1-C2-C3-N4 180°; C2-C3-N4-C5 -170°; C3-N4-C5-C6 175°; N1-C2-C11-N12 116°; N4 on C5 equatorial", "relative_energy_kj_per_mol": 6.82}
{"conformer": "4", "shape": "H19-N1-C2-C3 -179°; N1-C2-C3-N4 -64°; C2-C3-N4-C5 173°; C3-N4-C5-C6 160°; N1-C2-C11-N12 9°; N4 on C5 axial", "relative_energy_kj_per_mol": 8.81}
{"conformer": "5", "shape": "H19-N1-C2-C3 59°; N1-C2-C3-N4 -65°; C2-C3-N4-C5 159°; C3-N4-C5-C6 157°; N1-C2-C11-N12 4°; N4 on C5 equatorial", "relative_energy_kj_per_mol": 9.26}